**Geometry (computed, isolated molecules, Å, at the energy minimum)**

18
C6H7NO4
C -0.95 0.39 -1.72
C -0.31 -1.84 2.06
C 1.03 -1.32 0.37
O 0.53 2.03 1.09
O -0.17 2.82 -0.90
O -0.01 0.54 -2.75
N -0.38 0.61 -0.40
H -0.86 -2.20 2.92
C -0.01 1.90 -0.12
H -1.78 1.08 -1.85
C -0.01 -0.46 0.41
C 0.83 -2.23 1.45
H 0.76 2.97 1.17
H 1.83 -1.30 -0.35
H 0.18 1.48 -2.80
H 1.45 -3.06 1.74
H -1.30 -0.64 -1.75
O -0.85 -0.76 1.44

Structure: O=C(O)N(CO)c1ccco1

18
C6H9NO2
O -0.98 -2.03 1.40
N -0.86 3.26 -1.55
C -0.04 1.29 -0.57
H -0.66 0.56 1.30
H 1.34 -0.96 -0.50
C 0.85 -0.80 0.47
H 0.85 -3.53 -0.48
H 1.66 -0.68 1.20
C 0.11 -2.07 0.87
H -1.55 2.64 0.29
C -0.01 0.41 0.44
O -1.75 4.32 -1.35
H -1.63 4.84 -2.14
H 0.30 -4.18 1.08
C 0.82 -3.36 0.60
C -0.89 2.46 -0.56
H 1.85 -3.31 0.94
H 0.58 1.15 -1.44

Structure: CC(=O)C/C=C/C=N/O

18
C6H9NO2
C -0.24 -1.63 -1.71
H 1.47 0.24 -0.82
O -2.05 2.61 1.58
H 0.10 -1.10 -2.59
H 0.81 -0.99 1.93
C 0.68 -0.29 1.11
H -0.74 0.78 2.21
C -0.50 1.71 0.27
H -0.66 -2.59 -2.00
H 2.52 -0.80 0.16
H -1.00 -1.02 -1.23
C 1.49 -0.59 -0.11
H 0.04 1.73 -0.66
N -1.37 2.66 0.36
O 1.37 -2.94 -0.53
C 0.92 -1.84 -0.77
C -0.20 0.71 1.28
H -2.64 3.37 1.51

Structure: CC(=O)C/C=C\C=N/O